Computed reaction enthalpies from bond strengths (gas phase, 298.15 K, bond dissociation enthalpies in kcal/mol, ±0.5 kcal/mol)

Nc1cnc(Cl)cn1 + N → NN + Clc1cnccn1; broken N-C in Nc1cnc(Cl)cn1 106.1, N-H in N 107.2; formed N-N in NN 65.4, C-H in Clc1cnccn1 109.0; ΔH 213.3 - 174.4 = 38.9 kcal/mol

NC(C=O)c1cscn1 + [H][H] → O=CCc1cscn1 + N; broken C-N in NC(C=O)c1cscn1 69.2, H-H in [H][H] 104.1; formed C-H in O=CCc1cscn1 81.5, N-H in N 107.2; ΔH 173.3 - 188.7 = -15.4 kcal/mol